## Proton affinities (computed, gas phase, 298.15 K, ±0.5 kcal/mol)

### CS(=O)CCOC=O

ion formed	atom	proton affinity (kcal/mol)
CS(=[OH+])CCOC=O	O	217.9

### C[Si](C)(C)CCOC=O

ion formed	atom	proton affinity (kcal/mol)
C[Si](C)(C)CCOC=[OH+]	O	195.9

### Cc1ccc(CCOC=O)cc1

ion formed	atom	proton affinity (kcal/mol)
Cc1ccc(CCOC=[OH+])cc1	O	199.2
Cc1ccc(CC[OH+]C=O)cc1	O	181.1

### Nc1ccc(CCOC=O)cc1

ion formed	atom	proton affinity (kcal/mol)
[NH3+]c1ccc(CCOC=O)cc1	N	212.6
Nc1ccc(CCOC=[OH+])cc1	O	201.8
Nc1ccc(CC[OH+]C=O)cc1	O	184.0

### O=CCCOC=O

ion formed	atom	proton affinity (kcal/mol)
O=CCCOC=[OH+]	O	200.2

### O=COCCB(O)O

ion formed	atom	proton affinity (kcal/mol)
OB(O)CCOC=[OH+]	O	202.0
O=COCCB(O)[OH2+]	O	188.0
O=C[OH+]CCB(O)O	O	188.0

### O=COCCC(F)(F)F

ion formed	atom	proton affinity (kcal/mol)
[OH+]=COCCC(F)(F)F	O	186.4
O=C[OH+]CCC(F)(F)F	O	169.0

### O=COCCC(F)F

ion formed	atom	proton affinity (kcal/mol)
[OH+]=COCCC(F)F	O	190.8
O=C[OH+]CCC(F)F	O	172.8